**Conformers (calculated, gas phase, atoms numbered as in the SMILES, hydrogens last, ±0.1 kcal/mol)**

Cc1cc(C(=O)c2cc(F)oc2Br)c(N)c(O)c1F

conformer	shape	energy above the lowest (kcal/mol)
1	C3-C4-C5-O6 161°; C4-C5-C7-C8 142°; C4-C14-N15-H25 171°; C14-C16-O17-H27 179°; hydrogen bond N15-H···O6 1.96 Å	0.00
2	C3-C4-C5-O6 -162°; C4-C5-C7-C8 39°; C4-C14-N15-H25 -170°; C14-C16-O17-H27 -179°; hydrogen bond N15-H···O6 1.95 Å	0.56
3	C3-C4-C5-O6 156°; C4-C5-C7-C8 147°; C4-C14-N15-H25 -124°; C14-C16-O17-H27 22°; hydrogen bond N15-H···O6 1.97 Å	3.66
4	C3-C4-C5-O6 -42°; C4-C5-C7-C8 159°; C4-C14-N15-H25 164°; C14-C16-O17-H27 -179°	4.49

O[C@H](c1ccncn1)[C@]12CNCC[C@H]1c1cccnc1O2

conformer	shape	energy above the lowest (kcal/mol)
1	H22-O1-C2-C3 11°; O1-C2-C3-C4 166°; O1-C2-C9-C10 69°; hydrogen bond O1-H···N8 1.96 Å	0.00
2	H22-O1-C2-C3 1°; O1-C2-C3-C4 172°; O1-C2-C9-C10 67°; C2 on C9 axial; O21 on C9 equatorial; C15 on C14 axial; hydrogen bond O1-H···N8 1.92 Å	0.23
3	H22-O1-C2-C3 173°; O1-C2-C3-C4 -15°; O1-C2-C9-C10 -165°; C2 on C9 axial; O21 on C9 equatorial; C15 on C14 axial; hydrogen bond N11-H···N8 2.25 Å	0.64
4	H22-O1-C2-C3 5°; O1-C2-C3-C4 170°; O1-C2-C9-C10 61°; hydrogen bond O1-H···N8 1.91 Å	1.28
5	H22-O1-C2-C3 9°; O1-C2-C3-C4 168°; O1-C2-C9-C10 68°; hydrogen bond O1-H···N8 1.94 Å	3.32

O[C@H](c1ccncn1)[C@]12CNCC[C@@H]1c1cccnc1O2

conformer	shape	energy above the lowest (kcal/mol)
1	H22-O1-C2-C3 86°; O1-C2-C3-C4 -30°; O1-C2-C9-C10 -70°; C2 on C9 axial; O21 on C9 equatorial; C15 on C14 equatorial	0.00
2	H22-O1-C2-C3 7°; O1-C2-C3-C4 164°; O1-C2-C9-C10 55°; C2 on C9 axial; O21 on C9 equatorial; C15 on C14 equatorial; hydrogen bond O1-H···N8 1.90 Å; hydrogen bond N11-H···O1 2.26 Å	0.34
3	H22-O1-C2-C3 87°; O1-C2-C3-C4 -33°; O1-C2-C9-C10 -69°; C2 on C9 axial; O21 on C9 equatorial; C15 on C14 equatorial	0.59
4	H22-O1-C2-C3 82°; O1-C2-C3-C4 141°; O1-C2-C9-C10 60°; C2 on C9 axial; O21 on C9 equatorial; C15 on C14 equatorial; hydrogen bond O1-H···N11 1.96 Å	0.72
5	H22-O1-C2-C3 41°; O1-C2-C3-C4 144°; O1-C2-C9-C10 -62°; C2 on C9 axial; O21 on C9 equatorial; C15 on C14 equatorial; hydrogen bond O1-H···N8 2.12 Å	2.28

O[C@H](c1ccncn1)[C@@]12CNCC[C@H]1c1cccnc1O2

conformer	shape	energy above the lowest (kcal/mol)
1	H22-O1-C2-C3 22°; O1-C2-C3-C4 150°; O1-C2-C9-C10 -45°; C2 on C9 axial; O21 on C9 equatorial; C15 on C14 equatorial; hydrogen bond O1-H···N8 1.99 Å; hydrogen bond N11-H···O1 2.14 Å	0.00
2	H22-O1-C2-C3 26°; O1-C2-C3-C4 154°; O1-C2-C9-C10 -160°; C2 on C9 axial; O21 on C9 equatorial; C15 on C14 equatorial; hydrogen bond O1-H···N8 2.01 Å	1.07
3	H22-O1-C2-C3 140°; O1-C2-C3-C4 138°; O1-C2-C9-C10 -44°; C2 on C9 axial; O21 on C9 equatorial; C15 on C14 equatorial; hydrogen bond O1-H···N11 1.78 Å	1.49
4	H22-O1-C2-C3 148°; O1-C2-C3-C4 -26°; O1-C2-C9-C10 -48°; C2 on C9 axial; O21 on C9 equatorial; C15 on C14 equatorial; hydrogen bond O1-H···N11 1.78 Å	2.27
5	H22-O1-C2-C3 173°; O1-C2-C3-C4 -24°; O1-C2-C9-C10 74°; C2 on C9 axial; O21 on C9 equatorial; C15 on C14 equatorial	2.32

O=CCC(=O)NCC(=O)O

conformer	shape	energy above the lowest (kcal/mol)
1	O1-C2-C3-C4 0°; C2-C3-C4-O5 -180°; C3-C4-N6-C7 -175°; C4-N6-C7-C8 -77°; N6-C7-C8-O9 -121°; hydrogen bond N6-H···O1 1.93 Å; hydrogen bond O10-H···O5 1.76 Å	0.00
2	O1-C2-C3-C4 13°; C2-C3-C4-O5 162°; C3-C4-N6-C7 172°; C4-N6-C7-C8 -74°; N6-C7-C8-O9 -6°; hydrogen bond N6-H···O1 1.95 Å	0.22
3	O1-C2-C3-C4 4°; C2-C3-C4-O5 176°; C3-C4-N6-C7 180°; C4-N6-C7-C8 -177°; N6-C7-C8-O9 0°; hydrogen bond N6-H···O1 1.98 Å	0.33
4	O1-C2-C3-C4 134°; C2-C3-C4-O5 56°; C3-C4-N6-C7 -179°; C4-N6-C7-C8 175°; N6-C7-C8-O9 2°	0.71

C=C(C)[C@H](CC(F)(F)F)N=O

conformer	shape	energy above the lowest (kcal/mol)
1	C1-C2-C4-C5 22°; C2-C4-C5-C6 165°; C4-C5-C6-F7 -64°; C2-C4-N10-O11 -94°	0.00
2	C1-C2-C4-C5 -134°; C2-C4-C5-C6 70°; C4-C5-C6-F7 -68°; C2-C4-N10-O11 109°	0.03
3	C1-C2-C4-C5 -131°; C2-C4-C5-C6 164°; C4-C5-C6-F7 58°; C2-C4-N10-O11 -107°	0.30
4	C1-C2-C4-C5 65°; C2-C4-C5-C6 74°; C4-C5-C6-F7 177°; C2-C4-N10-O11 115°	0.74
5	C1-C2-C4-C5 32°; C2-C4-C5-C6 80°; C4-C5-C6-F7 -61°; C2-C4-N10-O11 -92°	1.21